## Bond strengths (computed, isolated molecules, 298.15 K, machine-learned potential, ±1.9 kJ/mol)

### CS(=O)CCCl

| bond | radicals formed | bond dissociation enthalpy (kJ/mol) |
| --- | --- | --- |
| C-S | C[S]=O + [CH2]CCl | 221.0 |
| C-S | [CH3] (methyl radical) + O=[S]CCCl | 227.8 |
| C-Cl | [CH2]CS(C)=O + [Cl] (chlorine atom) | 344.0 |
| C-C | [CH2]S(C)=O + [CH2]Cl | 366.8 |
| C-H | CS(=O)C[CH]Cl + [H] (hydrogen atom) | 401.2 |
| C-H | CS(=O)[CH]CCl + [H] (hydrogen atom) | 409.2 |
| C-H | [CH2]S(=O)CCCl + [H] (hydrogen atom) | 424.3 |

### C=CC1OC1SC

| bond | radicals formed | bond dissociation enthalpy (kJ/mol) |
| --- | --- | --- |
| C-S | C=CC1OC1[S] + [CH3] (methyl radical) | 304.9 |
| C-S | C=CC1[CH]O1 + C[S] | 326.6 |
| C-H | C=C[C]1OC1SC + [H] (hydrogen atom) | 388.8 |
| C-H | [CH2]SC1OC1C=C + [H] (hydrogen atom) | 398.2 |
| C-H | C=CC1O[C]1SC + [H] (hydrogen atom) | 410.3 |
| C-C | [CH]=C (vinyl radical) + CSC1[CH]O1 | 448.0 |
| C-H | C=[C]C1OC1SC + [H] (hydrogen atom) | 458.6 |
| C-H | [CH]=CC1OC1SC + [H] (hydrogen atom) | 467.9 |

### C=CCOC=CC1CC1

| bond | radicals formed | bond dissociation enthalpy (kJ/mol) |
| --- | --- | --- |
| C-O | [CH2]C=C (allyl radical) + [O]C=CC1CC1 | 182.3 |
| C-H | C=C[CH]OC=CC1CC1 + [H] (hydrogen atom) | 343.8 |
| C-H | C=CCOC=C[C]1CC1 + [H] (hydrogen atom) | 401.0 |
| C-C | [CH]=C (vinyl radical) + [CH2]OC=CC1CC1 | 407.6 |
| C-O | C=CC[O] + [CH]=CC1CC1 | 417.2 |
| C-H | C=CCOC=[C]C1CC1 + [H] (hydrogen atom) | 451.0 |
| C-H | C=[C]COC=CC1CC1 + [H] (hydrogen atom) | 454.5 |
| C-H | C=CCOC=CC1[CH]C1 + [H] (hydrogen atom) | 455.5 |
| C-H | C=CCO[C]=CC1CC1 + [H] (hydrogen atom) | 457.0 |
| C-C | [CH]=COCC=C + [CH]1CC1 | 462.7 |
| C-H | [CH]=CCOC=CC1CC1 + [H] (hydrogen atom) | 467.0 |

### CC(C)(Br)CC1CC1

| bond | radicals formed | bond dissociation enthalpy (kJ/mol) |
| --- | --- | --- |
| C-Br | C[C](C)CC1CC1 + [Br] (bromine atom) | 298.9 |
| C-C | C[C](C)Br + [CH2]C1CC1 | 356.4 |
| C-C | [CH3] (methyl radical) + C[C](Br)CC1CC1 | 369.7 |
| C-H | CC(C)(Br)[CH]C1CC1 + [H] (hydrogen atom) | 394.7 |
| C-C | [CH2]C(C)(C)Br + [CH]1CC1 | 403.4 |
| C-H | [CH2]C(C)(Br)CC1CC1 + [H] (hydrogen atom) | 417.3 |
| C-H | CC(C)(Br)C[C]1CC1 + [H] (hydrogen atom) | 444.7 |
| C-H | CC(C)(Br)CC1[CH]C1 + [H] (hydrogen atom) | 455.1 |

### C=CCC(O)C#N

| bond | radicals formed | bond dissociation enthalpy (kJ/mol) |
| --- | --- | --- |
| C-C | [CH2]C=C (allyl radical) + N#C[CH]O | 271.7 |
| C-O | C=CC[CH]C#N + [OH] (hydroxyl radical) | 361.3 |
| C-H | C=CC[C](O)C#N + [H] (hydrogen atom) | 365.5 |
| C-H | C=C[CH]C(O)C#N + [H] (hydrogen atom) | 372.5 |
| C-C | [CH]=C (vinyl radical) + [CH2]C(O)C#N | 432.6 |
| C-H | C=[C]CC(O)C#N + [H] (hydrogen atom) | 456.5 |
| O-H | C=CCC([O])C#N + [H] (hydrogen atom) | 456.9 |
| C-H | [CH]=CCC(O)C#N + [H] (hydrogen atom) | 466.0 |
| C-C | C=CC[CH]O + [C]#N | 474.7 |

### CC(C)CC(N)CCO

| bond | radicals formed | bond dissociation enthalpy (kJ/mol) |
| --- | --- | --- |
| C-C | [CH2]C(C)C + N[CH]CCO | 348.6 |
| C-C | CC(C)C[CH]N + [CH2]CO | 353.7 |
| C-C | [CH3] (methyl radical) + C[CH]CC(N)CCO | 363.9 |
| C-C | C[CH]C (isopropyl radical) + [CH2]C(N)CCO | 363.9 |
| C-N | CC(C)C[CH]CCO + [NH2] (amino radical) | 368.4 |
| C-C | [CH2]C(N)CC(C)C + [CH2]O | 371.9 |
| C-H | CC(C)C[C](N)CCO + [H] (hydrogen atom) | 380.0 |
| C-H | CC(C)CC(N)C[CH]O + [H] (hydrogen atom) | 385.8 |
| C-H | C[C](C)CC(N)CCO + [H] (hydrogen atom) | 400.1 |
| C-O | [CH2]CC(N)CC(C)C + [OH] (hydroxyl radical) | 402.5 |
| C-H | CC(C)[CH]C(N)CCO + [H] (hydrogen atom) | 415.2 |
| C-H | CC(C)CC(N)[CH]CO + [H] (hydrogen atom) | 419.1 |
| N-H | CC(C)CC([NH])CCO + [H] (hydrogen atom) | 423.3 |
| C-H | [CH2]C(C)CC(N)CCO + [H] (hydrogen atom) | 426.4 |
| O-H | CC(C)CC(N)CC[O] + [H] (hydrogen atom) | 445.4 |

### NC(=O)NCCl

| bond | radicals formed | bond dissociation enthalpy (kJ/mol) |
| --- | --- | --- |
| C-Cl | [CH2]NC(N)=O + [Cl] (chlorine atom) | 331.3 |
| C-N | [NH]C(N)=O + [CH2]Cl | 381.6 |
| C-N | N[C]=O + [NH]CCl | 394.9 |
| C-H | NC(=O)N[CH]Cl + [H] (hydrogen atom) | 401.4 |
| C-N | [NH2] (amino radical) + O=[C]NCCl | 413.0 |
| N-H | NC(=O)[N]CCl + [H] (hydrogen atom) | 443.9 |
| N-H | [NH]C(=O)NCCl + [H] (hydrogen atom) | 455.9 |

### C=COCOC(C)=O

| bond | radicals formed | bond dissociation enthalpy (kJ/mol) |
| --- | --- | --- |
| C-O | C=C[O] + [CH2]OC(C)=O | 281.4 |
| C-O | [CH2]OC=C + CC([O])=O | 374.3 |
| C-C | C=COCO[C]=O + [CH3] (methyl radical) | 393.2 |
| C-O | C=COC[O] + C[C]=O (acetyl radical) | 404.8 |
| C-O | [CH]=C (vinyl radical) + CC(=O)OC[O] | 410.7 |
| C-H | [CH2]C(=O)OCOC=C + [H] (hydrogen atom) | 413.8 |
| C-H | C=CO[CH]OC(C)=O + [H] (hydrogen atom) | 414.7 |
| C-H | C=[C]OCOC(C)=O + [H] (hydrogen atom) | 460.3 |
| C-H | [CH]=COCOC(C)=O + [H] (hydrogen atom) | 473.9 |